## Enthalpies of homolysis (computed, gas phase, 298.15 K, some bonds left out, ±2 kJ/mol)

### C=CCCOCC(C)C

{"bond": "C-C", "radicals_formed": "[CH2]C=C (allyl radical) + [CH2]OCC(C)C", "enthalpy_of_homolysis_kj_per_mol": 301.8}
{"bond": "C-C", "radicals_formed": "[CH2]OCCC=C + C[CH]C (isopropyl radical)", "enthalpy_of_homolysis_kj_per_mol": 358.2}
{"bond": "C-O", "radicals_formed": "[CH2]CC=C + CC(C)C[O]", "enthalpy_of_homolysis_kj_per_mol": 360.4}
{"bond": "C-O", "radicals_formed": "C=CCC[O] + [CH2]C(C)C", "enthalpy_of_homolysis_kj_per_mol": 362.6}
{"bond": "C-H", "radicals_formed": "C=C[CH]COCC(C)C + [H] (hydrogen atom)", "enthalpy_of_homolysis_kj_per_mol": 364.2}
{"bond": "C-C", "radicals_formed": "C=CCCOC[CH]C + [CH3] (methyl radical)", "enthalpy_of_homolysis_kj_per_mol": 374.6}
{"bond": "C-H", "radicals_formed": "C=CC[CH]OCC(C)C + [H] (hydrogen atom)", "enthalpy_of_homolysis_kj_per_mol": 398.3}
{"bond": "C-H", "radicals_formed": "C=CCCO[CH]C(C)C + [H] (hydrogen atom)", "enthalpy_of_homolysis_kj_per_mol": 399.8}
{"bond": "C-H", "radicals_formed": "C=CCCOC[C](C)C + [H] (hydrogen atom)", "enthalpy_of_homolysis_kj_per_mol": 410.0}
{"bond": "C-C", "radicals_formed": "[CH]=C (vinyl radical) + [CH2]COCC(C)C", "enthalpy_of_homolysis_kj_per_mol": 423.2}
{"bond": "C-H", "radicals_formed": "[CH2]C(C)COCCC=C + [H] (hydrogen atom)", "enthalpy_of_homolysis_kj_per_mol": 425.7}
{"bond": "C-H", "radicals_formed": "C=[C]CCOCC(C)C + [H] (hydrogen atom)", "enthalpy_of_homolysis_kj_per_mol": 452.1}
{"bond": "C-H", "radicals_formed": "[CH]=CCCOCC(C)C + [H] (hydrogen atom)", "enthalpy_of_homolysis_kj_per_mol": 466.3}

### CNC(=O)C(N)CO

{"bond": "C-C", "radicals_formed": "CNC(=O)[CH]N + [CH2]O", "enthalpy_of_homolysis_kj_per_mol": 310.0}
{"bond": "C-N", "radicals_formed": "CNC(=O)[CH]CO + [NH2] (amino radical)", "enthalpy_of_homolysis_kj_per_mol": 354.9}
{"bond": "C-C", "radicals_formed": "CN[C]=O + N[CH]CO", "enthalpy_of_homolysis_kj_per_mol": 355.4}
{"bond": "C-H", "radicals_formed": "CNC(=O)[C](N)CO + [H] (hydrogen atom)", "enthalpy_of_homolysis_kj_per_mol": 365.8}
{"bond": "C-H", "radicals_formed": "CNC(=O)C(N)[CH]O + [H] (hydrogen atom)", "enthalpy_of_homolysis_kj_per_mol": 389.3}
{"bond": "C-H", "radicals_formed": "[CH2]NC(=O)C(N)CO + [H] (hydrogen atom)", "enthalpy_of_homolysis_kj_per_mol": 389.8}
{"bond": "C-O", "radicals_formed": "[CH2]C(N)C(=O)NC + [OH] (hydroxyl radical)", "enthalpy_of_homolysis_kj_per_mol": 408.7}
{"bond": "C-N", "radicals_formed": "[CH3] (methyl radical) + [NH]C(=O)C(N)CO", "enthalpy_of_homolysis_kj_per_mol": 410.0}
{"bond": "C-N", "radicals_formed": "C[NH] + NC([C]=O)CO", "enthalpy_of_homolysis_kj_per_mol": 417.2}
{"bond": "N-H", "radicals_formed": "CNC(=O)C([NH])CO + [H] (hydrogen atom)", "enthalpy_of_homolysis_kj_per_mol": 422.2}
{"bond": "O-H", "radicals_formed": "CNC(=O)C(N)C[O] + [H] (hydrogen atom)", "enthalpy_of_homolysis_kj_per_mol": 448.2}
{"bond": "N-H", "radicals_formed": "C[N]C(=O)C(N)CO + [H] (hydrogen atom)", "enthalpy_of_homolysis_kj_per_mol": 458.8}

### OCC(=S)CC1CCC1

{"bond": "C-H", "radicals_formed": "O[CH]C(=S)CC1CCC1 + [H] (hydrogen atom)", "enthalpy_of_homolysis_kj_per_mol": 292.9}
{"bond": "C-C", "radicals_formed": "[CH2]C(=S)CO + [CH]1CCC1", "enthalpy_of_homolysis_kj_per_mol": 315.5}
{"bond": "C-O", "radicals_formed": "[OH] (hydroxyl radical) + [CH2]C(=S)CC1CCC1", "enthalpy_of_homolysis_kj_per_mol": 329.1}
{"bond": "C-C", "radicals_formed": "[CH2]O + S=[C]CC1CCC1", "enthalpy_of_homolysis_kj_per_mol": 351.7}
{"bond": "C-H", "radicals_formed": "OCC(=S)[CH]C1CCC1 + [H] (hydrogen atom)", "enthalpy_of_homolysis_kj_per_mol": 352.2}
{"bond": "C-C", "radicals_formed": "OC[C]=S + [CH2]C1CCC1", "enthalpy_of_homolysis_kj_per_mol": 362.0}
{"bond": "C-H", "radicals_formed": "OCC(=S)C[C]1CCC1 + [H] (hydrogen atom)", "enthalpy_of_homolysis_kj_per_mol": 407.1}
{"bond": "C-H", "radicals_formed": "OCC(=S)CC1C[CH]C1 + [H] (hydrogen atom)", "enthalpy_of_homolysis_kj_per_mol": 419.3}
{"bond": "C-H", "radicals_formed": "OCC(=S)CC1[CH]CC1 + [H] (hydrogen atom)", "enthalpy_of_homolysis_kj_per_mol": 420.3}
{"bond": "O-H", "radicals_formed": "[O]CC(=S)CC1CCC1 + [H] (hydrogen atom)", "enthalpy_of_homolysis_kj_per_mol": 452.8}

### O=C(O)CC#CCBr

{"bond": "C-Br", "radicals_formed": "[CH2]C#CCC(=O)O + [Br] (bromine atom)", "enthalpy_of_homolysis_kj_per_mol": 239.3}
{"bond": "C-C", "radicals_formed": "O=[C]O + [CH2]C#CCBr", "enthalpy_of_homolysis_kj_per_mol": 328.3}
{"bond": "C-H", "radicals_formed": "O=C(O)[CH]C#CCBr + [H] (hydrogen atom)", "enthalpy_of_homolysis_kj_per_mol": 357.4}
{"bond": "C-H", "radicals_formed": "O=C(O)CC#C[CH]Br + [H] (hydrogen atom)", "enthalpy_of_homolysis_kj_per_mol": 370.2}
{"bond": "C-O", "radicals_formed": "O=[C]CC#CCBr + [OH] (hydroxyl radical)", "enthalpy_of_homolysis_kj_per_mol": 456.4}
{"bond": "O-H", "radicals_formed": "[O]C(=O)CC#CCBr + [H] (hydrogen atom)", "enthalpy_of_homolysis_kj_per_mol": 459.8}
{"bond": "C-C", "radicals_formed": "[CH2]C(=O)O + [C]#CCBr", "enthalpy_of_homolysis_kj_per_mol": 499.7}
{"bond": "C-C", "radicals_formed": "[C]#CCC(=O)O + [CH2]Br", "enthalpy_of_homolysis_kj_per_mol": 513.0}

### Nc1cccc(Cl)c1

{"bond": "N-H", "radicals_formed": "[NH]c1cccc(Cl)c1 + [H] (hydrogen atom)", "enthalpy_of_homolysis_kj_per_mol": 384.2}
{"bond": "C-Cl", "radicals_formed": "Nc1c[c]ccc1 + [Cl] (chlorine atom)", "enthalpy_of_homolysis_kj_per_mol": 405.9}
{"bond": "C-N", "radicals_formed": "[NH2] (amino radical) + Clc1c[c]ccc1", "enthalpy_of_homolysis_kj_per_mol": 437.3}
{"bond": "C-H", "radicals_formed": "Nc1c[c]cc(Cl)c1 + [H] (hydrogen atom)", "enthalpy_of_homolysis_kj_per_mol": 471.5}
{"bond": "C-H", "radicals_formed": "Nc1[c]ccc(Cl)c1 + [H] (hydrogen atom)", "enthalpy_of_homolysis_kj_per_mol": 476.6}
{"bond": "C-H", "radicals_formed": "Nc1[c]c(Cl)ccc1 + [H] (hydrogen atom)", "enthalpy_of_homolysis_kj_per_mol": 481.3}
{"bond": "C-H", "radicals_formed": "Nc1cc[c]c(Cl)c1 + [H] (hydrogen atom)", "enthalpy_of_homolysis_kj_per_mol": 483.2}

### C1CCc2onnc2C1

{"bond": "C-H", "radicals_formed": "[CH]1CCCc2nnoc21 + [H] (hydrogen atom)", "enthalpy_of_homolysis_kj_per_mol": 365.4}
{"bond": "C-H", "radicals_formed": "[CH]1CCCc2onnc21 + [H] (hydrogen atom)", "enthalpy_of_homolysis_kj_per_mol": 376.9}
{"bond": "C-H", "radicals_formed": "[CH]1CCc2onnc2C1 + [H] (hydrogen atom)", "enthalpy_of_homolysis_kj_per_mol": 415.6}
{"bond": "C-H", "radicals_formed": "[CH]1CCc2nnoc2C1 + [H] (hydrogen atom)", "enthalpy_of_homolysis_kj_per_mol": 416.1}

### CCOC(=O)C(N)C=O

{"bond": "C-C", "radicals_formed": "CCOC(=O)[CH]N + [CH]=O (formyl radical)", "enthalpy_of_homolysis_kj_per_mol": 266.0}
{"bond": "C-C", "radicals_formed": "CCO[C]=O + N[CH]C=O", "enthalpy_of_homolysis_kj_per_mol": 280.5}
{"bond": "C-H", "radicals_formed": "CCOC(=O)[C](N)C=O + [H] (hydrogen atom)", "enthalpy_of_homolysis_kj_per_mol": 287.1}
{"bond": "C-N", "radicals_formed": "CCOC(=O)[CH]C=O + [NH2] (amino radical)", "enthalpy_of_homolysis_kj_per_mol": 325.7}
{"bond": "C-H", "radicals_formed": "CCOC(=O)C(N)[C]=O + [H] (hydrogen atom)", "enthalpy_of_homolysis_kj_per_mol": 378.7}
{"bond": "C-C", "radicals_formed": "[CH3] (methyl radical) + [CH2]OC(=O)C(N)C=O", "enthalpy_of_homolysis_kj_per_mol": 381.6}
{"bond": "C-H", "radicals_formed": "C[CH]OC(=O)C(N)C=O + [H] (hydrogen atom)", "enthalpy_of_homolysis_kj_per_mol": 411.7}
{"bond": "C-O", "radicals_formed": "CC[O] + NC([C]=O)C=O", "enthalpy_of_homolysis_kj_per_mol": 422.2}
{"bond": "C-H", "radicals_formed": "[CH2]COC(=O)C(N)C=O + [H] (hydrogen atom)", "enthalpy_of_homolysis_kj_per_mol": 430.7}
{"bond": "N-H", "radicals_formed": "CCOC(=O)C([NH])C=O + [H] (hydrogen atom)", "enthalpy_of_homolysis_kj_per_mol": 437.5}